## Computed reaction enthalpies from bond strengths (isolated molecules, 298.15 K, bond dissociation enthalpies in kJ/mol, machine-learned potential, ±2 kJ/mol)

c1ccc(Oc2cnn[nH]2)cc1 + ammonia, N → aniline, Nc1ccccc1 + Oc1cnn[nH]1
Broken: C-O in c1ccc(Oc2cnn[nH]2)cc1 297.7, N-H in ammonia, N 448.6
Formed: C-N in aniline, Nc1ccccc1 434.9, O-H in Oc1cnn[nH]1 326.8
ΔH = 746.3 - 761.7 = -15.4 kJ/mol